Conformers (calculated, gas phase, atoms numbered as in the SMILES, hydrogens last, ±0.004 eV)

**CC(=O)CS(=O)(=O)NCc1ccccc1**

conformer: shape | relative energy (eV)
- 1: C1-C2-C4-S5 -109°; C2-C4-S5-O6 178°; C4-S5-N8-C9 -82°; S5-N8-C9-C10 66°; N8-C9-C10-C11 70° | 0.000
- 2: C1-C2-C4-S5 159°; C2-C4-S5-O6 170°; C4-S5-N8-C9 78°; S5-N8-C9-C10 -65°; N8-C9-C10-C11 110°; hydrogen bond N8-H···O3 2.20 Å | 0.007
- 3: C1-C2-C4-S5 -100°; C2-C4-S5-O6 -177°; C4-S5-N8-C9 -63°; S5-N8-C9-C10 -165°; N8-C9-C10-C11 68° | 0.038
- 4: C1-C2-C4-S5 99°; C2-C4-S5-O6 175°; C4-S5-N8-C9 64°; S5-N8-C9-C10 -177°; N8-C9-C10-C11 89° | 0.039
- 5: C1-C2-C4-S5 -62°; C2-C4-S5-O6 -172°; C4-S5-N8-C9 -95°; S5-N8-C9-C10 71°; N8-C9-C10-C11 64° | 0.095

**CC#CC1=C[C@@H](Cc2ccccc2)C1**

- 1: C5-C6-C7-C8 -69°; C6-C7-C8-C9 -87° | 0.000
- 2: C5-C6-C7-C8 51°; C6-C7-C8-C9 -81° | 0.029
- 3: C5-C6-C7-C8 51°; C6-C7-C8-C9 99° | 0.029
- 4: C5-C6-C7-C8 51°; C6-C7-C8-C9 97° | 0.029

**O=C(O[C@@H]1CCc2ccccc21)c1cncnn1**

- 1: O1-C2-O3-C4 2°; C2-O3-C4-C5 -166°; O1-C2-C13-C14 2° | 0.000
- 2: O1-C2-O3-C4 1°; C2-O3-C4-C5 -78°; O1-C2-C13-C14 2° | 0.045
- 3: O1-C2-O3-C4 -1°; C2-O3-C4-C5 -156°; O1-C2-C13-C14 4° | 0.053
- 4: O1-C2-O3-C4 3°; C2-O3-C4-C5 -165°; O1-C2-C13-C14 -164° | 0.065
- 5: O1-C2-O3-C4 0°; C2-O3-C4-C5 -80°; O1-C2-C13-C14 -180° | 0.087